Conformers of CC(=O)C(=O)/C=C/[C@@H](O)CN (calculated, gas phase, atoms numbered as in the SMILES, hydrogens last, machine-learned potential, ±0.1 kcal/mol)

conformer,shape,relative energy (kcal/mol)
1,C1-C2-C4-O5 -2°; C2-C4-C6-C7 -178°; C6-C7-C8-O9 -2°; C7-C8-O9-H18 161°; C7-C8-C10-N11 -176°; hydrogen bond O9-H···N11 2.16 Å,0.00
2,C1-C2-C4-O5 2°; C2-C4-C6-C7 177°; C6-C7-C8-O9 136°; C7-C8-O9-H18 156°; C7-C8-C10-N11 -170°; hydrogen bond O9-H···N11 2.12 Å,0.76
3,C1-C2-C4-O5 31°; C2-C4-C6-C7 6°; C6-C7-C8-O9 -4°; C7-C8-O9-H18 160°; C7-C8-C10-N11 -176°; hydrogen bond O9-H···N11 2.15 Å,0.84
4,C1-C2-C4-O5 -36°; C2-C4-C6-C7 -9°; C6-C7-C8-O9 134°; C7-C8-O9-H18 156°; C7-C8-C10-N11 -170°; hydrogen bond O9-H···N11 2.12 Å,1.71
5,C1-C2-C4-O5 -33°; C2-C4-C6-C7 -8°; C6-C7-C8-O9 132°; C7-C8-O9-H18 85°; C7-C8-C10-N11 -67°; hydrogen bond O9-H···N11 2.18 Å,1.91